Acidities, computed (gas phase, 298.15 K, ±2 kJ/mol):

NC(=O)C1CC(N)C(=O)O1

ion formed: atom; deprotonation enthalpy (kJ/mol)
[NH-]C(=O)C1CC(N)C(=O)O1: N; 1455.4
NC(=O)C1C[C-](N)C(=O)O1: C; 1501.6
NC(=O)[C-]1CC(N)C(=O)O1: C; 1526.8
[NH-]C1CC(C(N)=O)OC1=O: N; 1562.5

NC(=O)C1CC(N)OC1=O

NC(=O)[C-]1CC(N)OC1=O: C; 1428.7
[NH-]C(=O)C1CC(N)OC1=O: N; 1456.4

NC(=O)C1CC(O)C(=O)O1

[NH-]C(=O)C1CC(O)C(=O)O1: N; 1419.9
NC(=O)C1CC([O-])C(=O)O1: O; 1433.6
NC(=O)C1C[C-](O)C(=O)O1: C; 1504.9
NC(=O)[C-]1CC(O)C(=O)O1: C; 1515.8

NC(=O)C1CC(S)C(=O)O1

NC(=O)C1CC([S-])C(=O)O1: S; 1400.3
[NH-]C(=O)C1CC(S)C(=O)O1: N; 1448.0
NC(=O)C1C[C-](S)C(=O)O1: C; 1457.6
NC(=O)[C-]1CC(S)C(=O)O1: C; 1512.6

NC(=O)C1CC(S)OC1=O

NC(=O)C1CC([S-])OC1=O: S; 1379.9
NC(=O)[C-]1CC(S)OC1=O: C; 1408.3
[NH-]C(=O)C1CC(S)OC1=O: N; 1460.3

NC(=O)C1CC([N+](=O)[O-])C(=O)O1

NC(=O)C1C[C-]([N+](=O)[O-])C(=O)O1: C; 1365.9
[NH-]C(=O)C1CC([N+](=O)[O-])C(=O)O1: N; 1412.3
NC(=O)[C-]1CC([N+](=O)[O-])C(=O)O1: C; 1479.4

NC(=O)C1CC(c2ccccc2)C(=O)O1

NC(=O)C1C[C-](c2ccccc2)C(=O)O1: C; 1426.6
[NH-]C(=O)C1CC(c2ccccc2)C(=O)O1: N; 1454.7
NC(=O)[C-]1CC(c2ccccc2)C(=O)O1: C; 1518.6

NC1CC(Br)C(=O)O1

NC1C[C-](Br)C(=O)O1: C; 1495.3

NC1CC(Br)OC1=O

N[C-]1CC(Br)OC1=O: C; 1488.9
[NH-]C1CC(Br)OC1=O: N; 1556.6

NC1CC(C(=O)O)C(=O)O1

NC1C[C-](C(=O)O)C(=O)O1: C; 1391.4
NC1CC(C(=O)[O-])C(=O)O1: O; 1397.7

NC1CC(C(F)(F)F)C(=O)O1

NC1C[C-](C(F)(F)F)C(=O)O1: C; 1455.1

NC1CC(C(F)(F)F)OC1=O

N[C-]1CC(C(F)(F)F)OC1=O: C; 1499.6
[NH-]C1CC(C(F)(F)F)OC1=O: N; 1550.1